**Bond dissociation enthalpies (computed, isolated molecules, 298.15 K, some bonds left out, ±2 kJ/mol)**

CC(C)C=CC=CC=Cc1ccccc1:

bond	radicals formed	bond dissociation enthalpy (kJ/mol)
C-C	[CH]=CC=CC(C)C + [CH]=Cc1ccccc1	498.6
C-C	[CH]=CC(C)C + [CH]=CC=Cc1ccccc1	496.4
C-C	[CH]=CC=CC=CC(C)C + phenyl radical, [c]1ccccc1	494.7
C-H	CC(C)C=CC=CC=Cc1cc[c]cc1 + hydrogen atom, [H]	472.5
C-H	CC(C)C=CC=CC=Cc1c[c]ccc1 + hydrogen atom, [H]	470.4
C-H	CC(C)C=CC=CC=Cc1[c]cccc1 + hydrogen atom, [H]	468.1
C-H	CC(C)[C]=CC=CC=Cc1ccccc1 + hydrogen atom, [H]	456.5
C-H	CC(C)C=CC=CC=[C]c1ccccc1 + hydrogen atom, [H]	443.0
C-H	CC(C)C=C[C]=CC=Cc1ccccc1 + hydrogen atom, [H]	433.5
C-H	[CH2]C(C)C=CC=CC=Cc1ccccc1 + hydrogen atom, [H]	426.4
C-C	isopropyl radical, C[CH]C + [CH]=CC=CC=Cc1ccccc1	420.0
C-H	CC(C)C=CC=[C]C=Cc1ccccc1 + hydrogen atom, [H]	416.3
C-H	CC(C)C=CC=C[C]=Cc1ccccc1 + hydrogen atom, [H]	407.3
C-H	CC(C)C=[C]C=CC=Cc1ccccc1 + hydrogen atom, [H]	397.7
C-H	C[C](C)C=CC=CC=Cc1ccccc1 + hydrogen atom, [H]	307.5
C-C	methyl radical, [CH3] + C[CH]C=CC=CC=Cc1ccccc1	269.1

CC=CC=CC=CCC:

bond	radicals formed	bond dissociation enthalpy (kJ/mol)
C-C	[CH]=CC=CC + [CH]=CCC	496.0
C-C	[CH]=CC + [CH]=CC=CCC	494.7
C-H	C[C]=CC=CC=CCC + hydrogen atom, [H]	455.5
C-H	CC=CC=CC=[C]CC + hydrogen atom, [H]	455.4
C-H	CC=CC=[C]C=CCC + hydrogen atom, [H]	435.1
C-H	CC=C[C]=CC=CCC + hydrogen atom, [H]	434.8
C-C	methyl radical, [CH3] + [CH]=CC=CC=CCC	428.7
C-H	[CH2]CC=CC=CC=CC + hydrogen atom, [H]	425.1
C-C	[CH]=CC=CC=CC + ethyl radical, [CH2]C	423.4
C-H	CC=[C]C=CC=CCC + hydrogen atom, [H]	407.6
C-H	CC=CC=C[C]=CCC + hydrogen atom, [H]	406.4
C-H	[CH2]C=CC=CC=CCC + hydrogen atom, [H]	331.3
C-C	[CH2]C=CC=CC=CC + methyl radical, [CH3]	279.8

CC=CC=CC=CNC(C)=O:

bond	radicals formed	bond dissociation enthalpy (kJ/mol)
C-C	[CH]=CC=CC + [CH]=CNC(C)=O	499.9
C-C	[CH]=CC + [CH]=CC=CNC(C)=O	495.0
C-H	CC=CC=CC=[C]NC(C)=O + hydrogen atom, [H]	466.5
C-N	[CH]=CC=CC=CC + CC([NH])=O	465.1
C-H	C[C]=CC=CC=CNC(C)=O + hydrogen atom, [H]	455.2
C-H	CC=C[C]=CC=CNC(C)=O + hydrogen atom, [H]	433.2
C-C	methyl radical, [CH3] + [CH]=CC=CC=CNC(C)=O	428.4
C-H	CC=CC=[C]C=CNC(C)=O + hydrogen atom, [H]	423.9
C-H	CC=CC=C[C]=CNC(C)=O + hydrogen atom, [H]	416.7
C-H	[CH2]C(=O)NC=CC=CC=CC + hydrogen atom, [H]	413.2
C-H	CC=[C]C=CC=CNC(C)=O + hydrogen atom, [H]	403.6
C-C	CC=CC=CC=CN[C]=O + methyl radical, [CH3]	373.2
N-H	CC=CC=CC=C[N]C(C)=O + hydrogen atom, [H]	352.1
C-H	[CH2]C=CC=CC=CNC(C)=O + hydrogen atom, [H]	328.5
C-N	CC=CC=CC=C[NH] + acetyl radical, C[C]=O	301.4